Effects of one substituent (computed, isolated molecules, 298.15 K, machine-learned potential, ±2 kJ/mol)

Bond dissociation enthalpy

substituent: molecule | product | bond dissociation enthalpy (kJ/mol)
- aminomethyl: NCCSCN | NCC[S] + [CH2]N | 280.8
- acetoxy: CC(=O)OCSCN | CC(=O)OC[S] + [CH2]N | 288.8
- trifluoromethyl: NCSCC(F)(F)F | [CH2]N + FC(F)(F)C[S] | 289.6
- vinyl: C=CCSCN | C=CC[S] + [CH2]N | 291.0
- carboxy: NCSCC(=O)O | [CH2]N + O=C(O)C[S] | 294.6

- fluoro: CP(C)COCOCF | [CH2]OCP(C)C + [O]CF | 363.3
- H: COCOCP(C)C | C[O] + [CH2]OCP(C)C | 372.8
- 4-pyridyl: CP(C)COCOCc1ccncc1 | [CH2]OCP(C)C + [O]Cc1ccncc1 | 374.0
- hydroxymethyl: CP(C)COCOCCO | [CH2]OCP(C)C + [O]CCO | 375.9
- trifluoromethyl: CP(C)COCOCC(F)(F)F | [CH2]OCP(C)C + [O]CC(F)(F)F | 377.5

Proton affinity

substituent: molecule | product | proton affinity (kJ/mol)
- cyano: N#Cc1ccnc(C=O)c1 | N#Cc1cc[nH+]c(C=O)c1 | 865.2
- bromo: O=Cc1cc(Br)ccn1 | O=Cc1cc(Br)cc[nH+]1 | 900.8
- mercapto: O=Cc1cc(S)ccn1 | O=Cc1cc(S)cc[nH+]1 | 922.5
- vinyl: C=Cc1ccnc(C=O)c1 | C=Cc1cc[nH+]c(C=O)c1 | 928.9
- benzyl: O=Cc1cc(Cc2ccccc2)ccn1 | O=Cc1cc(Cc2ccccc2)cc[nH+]1 | 940.0